# Calculated geometry (gas phase, Å, at the energy minimum)

## NCCC(=O)/C=C/CCO, C7H13NO2

Rotational constants (GHz): 3.244, 0.485, 0.474

23
NCCC(=O)/C=C/CCO
N 3.609 0.675 -1.298
C 2.562 1.642 -0.978
C 1.236 0.929 -0.785
C 1.229 0.042 0.443
O 2.184 -0.001 1.199
C 0.035 -0.781 0.738
C -1.063 -0.832 -0.026
C -2.278 -1.636 0.304
C -3.424 -0.729 0.746
O -3.144 -0.070 1.965
H 3.851 0.168 -0.456
H 4.445 1.156 -1.600
H 2.778 2.238 -0.086
H 2.464 2.328 -1.819
H 1.019 0.317 -1.662
H 0.422 1.652 -0.684
H 0.111 -1.379 1.639
H -1.114 -0.225 -0.924
H -2.600 -2.199 -0.575
H -2.058 -2.343 1.103
H -3.652 -0.006 -0.045
H -4.317 -1.322 0.924
H -2.297 0.374 1.877

## NCCC(=O)/C=C\CCO, C7H13NO2

Rotational constants (GHz): 2.591, 0.667, 0.610

23
NCCC(=O)/C=C\CCO
N 0.974 3.083 -0.536
C 1.302 2.204 -1.656
C 0.207 1.173 -1.844
C 0.103 0.191 -0.702
O 0.894 0.219 0.231
C -0.992 -0.797 -0.802
C -1.567 -1.424 0.235
C -1.222 -1.282 1.682
C -0.267 -2.378 2.159
O 0.955 -2.379 1.457
H 1.597 3.878 -0.523
H 1.123 2.581 0.330
H 2.260 1.688 -1.538
H 1.364 2.812 -2.558
H -0.762 1.665 -1.958
H 0.370 0.588 -2.754
H -1.380 -0.969 -1.798
H -2.371 -2.114 0.005
H -0.766 -0.313 1.876
H -2.136 -1.351 2.275
H -0.720 -3.360 2.016
H -0.100 -2.242 3.232
H 1.131 -1.474 1.170

## O=[N+]([O-])c1ccc([C@H](O)[C@H](O)CC2CCC2)cc1, C13H17NO4

Rotational constants (GHz): 0.744, 0.186, 0.167

35
O=[N+]([O-])c1ccc([C@H](O)[C@H](O)CC2CCC2)cc1
O -3.811 -4.186 -1.783
N -3.076 -3.533 -2.509
O -3.275 -3.327 -3.697
C -1.869 -2.951 -1.911
C -1.642 -3.125 -0.555
C -0.499 -2.569 0.006
C 0.400 -1.857 -0.784
C 1.622 -1.217 -0.188
O 1.849 -1.744 1.101
C 1.494 0.308 -0.119
O 2.741 0.724 0.436
C 0.312 0.787 0.705
C 0.199 2.297 0.777
C 1.153 3.119 1.687
C -0.037 4.042 2.019
C -0.977 2.900 1.576
C 0.150 -1.711 -2.149
C -0.990 -2.253 -2.725
H -2.351 -3.682 0.037
H -0.294 -2.690 1.059
H 2.481 -1.431 -0.833
H 2.545 -1.201 1.485
H 1.402 0.689 -1.144
H 2.667 1.641 0.706
H 0.384 0.370 1.712
H -0.602 0.389 0.255
H 0.206 2.723 -0.231
H 1.449 2.533 2.558
H 2.038 3.579 1.243
H -0.086 4.882 1.328
H -0.124 4.412 3.037
H -1.232 2.255 2.417
H -1.884 3.156 1.033
H 0.856 -1.178 -2.772
H -1.201 -2.152 -3.777

## O=C1NC(=O)[C@@H](B(O)O)[C@H]1Cc1ccccc1, C11H12BNO4

Rotational constants (GHz): 0.580, 0.497, 0.386

29
O=C1NC(=O)[C@@H](B(O)O)[C@H]1Cc1ccccc1
O 2.795 -0.257 -1.875
C 2.249 0.077 -0.854
N 1.908 1.383 -0.532
C 1.304 1.512 0.697
O 0.826 2.540 1.130
C 1.393 0.173 1.391
B 0.228 -0.087 2.438
O 0.044 -1.361 2.887
O -0.502 0.927 2.951
C 1.741 -0.819 0.266
C 0.571 -1.668 -0.279
C -0.575 -0.848 -0.812
C -1.684 -0.560 -0.017
C -2.714 0.248 -0.492
C -2.654 0.769 -1.777
C -1.565 0.468 -2.590
C -0.536 -0.335 -2.112
H 2.007 2.149 -1.179
H 2.283 0.272 2.027
H -0.620 -1.395 3.579
H -0.265 1.767 2.529
H 2.541 -1.498 0.555
H 0.975 -2.296 -1.074
H 0.227 -2.317 0.525
H -1.753 -0.984 0.975
H -3.562 0.462 0.143
H -3.452 1.395 -2.148
H -1.519 0.853 -3.599
H 0.306 -0.569 -2.752

## C=CC(=C)C(=O)[C@H]1CN[C@@H]1CC(=O)c1ccncc1, C15H16N2O2

Rotational constants (GHz): 0.974, 0.141, 0.135

35
C=CC(=C)C(=O)[C@H]1CN[C@@H]1CC(=O)c1ccncc1
C 0.212 -3.344 -4.301
C -0.984 -3.399 -3.704
C -1.424 -2.707 -2.487
C -2.666 -2.928 -2.019
C -0.537 -1.745 -1.760
O 0.491 -1.320 -2.252
C -0.946 -1.299 -0.378
C -1.054 -2.336 0.764
N -0.420 -1.345 1.659
C 0.134 -0.631 0.486
C 0.153 0.870 0.603
C 1.158 1.328 1.635
O 1.862 0.534 2.225
C 1.272 2.795 1.922
C 2.192 3.230 2.872
C 2.289 4.589 3.133
N 1.545 5.518 2.522
C 0.669 5.090 1.612
C 0.495 3.751 1.277
H 1.010 -2.724 -3.931
H 0.386 -3.934 -5.189
H -1.746 -4.039 -4.136
H -3.337 -3.598 -2.539
H -3.041 -2.449 -1.128
H -1.848 -0.687 -0.429
H -2.048 -2.658 1.067
H -0.435 -3.215 0.558
H 0.284 -1.708 2.287
H 1.121 -0.996 0.193
H 0.401 1.324 -0.361
H -0.837 1.233 0.892
H 2.811 2.511 3.388
H 2.994 4.956 3.866
H 0.076 5.854 1.127
H -0.235 3.478 0.529

## NCc1cccc(NC(=O)CC=O)c1, C10H12N2O2

Rotational constants (GHz): 1.351, 0.363, 0.294

26
NCc1cccc(NC(=O)CC=O)c1
N 0.838 -3.942 0.284
C 0.750 -3.037 1.432
C -0.135 -1.834 1.218
C -1.443 -1.816 1.689
C -2.265 -0.724 1.426
C -1.785 0.349 0.694
C -0.470 0.339 0.219
N -0.057 1.470 -0.509
C 1.129 1.673 -1.132
O 2.064 0.895 -1.149
C 1.281 3.004 -1.859
C 0.154 3.989 -1.978
O -0.947 3.890 -1.484
C 0.355 -0.751 0.485
H 1.210 -3.438 -0.513
H -0.092 -4.238 0.017
H 1.761 -2.712 1.675
H 0.384 -3.611 2.283
H -1.819 -2.653 2.264
H -3.281 -0.707 1.793
H -2.421 1.201 0.490
H -0.735 2.213 -0.622
H 2.120 3.531 -1.393
H 1.631 2.779 -2.870
H 0.401 4.879 -2.580
H 1.370 -0.750 0.121